## Enthalpies of homolysis, computed (isolated molecules, 298.15 K, machine-learned potential, ±1.9 kJ/mol)

### N#Cc1nc(Cl)co1

bond: radicals formed; enthalpy of homolysis (kJ/mol)
- C-C: [C]#N + Clc1co[c]n1; 555.6
- C-Cl: N#Cc1n[c]co1 + chlorine atom, [Cl]; 417.4
- C-H: N#Cc1nc(Cl)[c]o1 + hydrogen atom, [H]; 517.6

### N#Cc1nc(F)co1

- C-C: [C]#N + Fc1co[c]n1; 556.0
- C-F: N#Cc1n[c]co1 + fluorine atom, [F]; 539.3
- C-H: N#Cc1nc(F)[c]o1 + hydrogen atom, [H]; 519.6

### N#Cc1nc(O)co1

- C-C: [C]#N + Oc1co[c]n1; 558.6
- C-O: N#Cc1n[c]co1 + hydroxyl radical, [OH]; 496.2
- O-H: N#Cc1nc([O])co1 + hydrogen atom, [H]; 363.0
- C-H: N#Cc1nc(O)[c]o1 + hydrogen atom, [H]; 518.4